## Calculated enthalpies of homolysis (isolated molecules, 298.15 K, some bonds left out, from a machine-learned potential, ±0.4 kcal/mol)

### C=C(C)NC(C)=O

bond: radicals formed, enthalpy of homolysis (kcal/mol)
C-C: C=[C]NC(C)=O + methyl radical ([CH3]), 99.1
C-N: C=[C]C + CC([NH])=O, 106.3
C-N: C=C(C)[NH] + acetyl radical (C[C]=O), 81.2
C-C: C=C(C)N[C]=O + methyl radical ([CH3]), 86.7
C-H: [CH]=C(C)NC(C)=O + hydrogen atom ([H]), 112.9
C-H: [CH2]C(=C)NC(C)=O + hydrogen atom ([H]), 89.6
N-H: C=C(C)[N]C(C)=O + hydrogen atom ([H]), 94.1
C-H: [CH2]C(=O)NC(=C)C + hydrogen atom ([H]), 97.8

### C=C(C)OC

C-C: C=[C]OC + methyl radical ([CH3]), 103.1
C-O: C=[C]C + methoxy radical (C[O]), 100.8
C-H: [CH]=C(C)OC + hydrogen atom ([H]), 113.2
C-H: [CH2]C(=C)OC + hydrogen atom ([H]), 91.4
C-H: [CH2]OC(=C)C + hydrogen atom ([H]), 98.4

### C=C(C)OC(C)=O

C-C: C=[C]OC(C)=O + methyl radical ([CH3]), 103.7
C-O: C=[C]C + CC([O])=O, 97.6
C-C: C=C(C)O[C]=O + methyl radical ([CH3]), 93.0
C-H: [CH]=C(C)OC(C)=O + hydrogen atom ([H]), 114.6
C-H: [CH2]C(=C)OC(C)=O + hydrogen atom ([H]), 89.8
C-H: [CH2]C(=O)OC(=C)C + hydrogen atom ([H]), 98.5

### C=C(C)Oc1ccccc1

C-C: C=[C]Oc1ccccc1 + methyl radical ([CH3]), 101.7
C-O: C=[C]C + phenoxy radical ([O]c1ccccc1), 79.1
C-H: [CH]=C(C)Oc1ccccc1 + hydrogen atom ([H]), 114.6
C-H: [CH2]C(=C)Oc1ccccc1 + hydrogen atom ([H]), 90.7
C-H: C=C(C)Oc1[c]cccc1 + hydrogen atom ([H]), 114.7
C-H: C=C(C)Oc1c[c]ccc1 + hydrogen atom ([H]), 112.7
C-H: C=C(C)Oc1cc[c]cc1 + hydrogen atom ([H]), 113.3

### C=C(C)S(C)(=O)=O

C-C: C=[C]S(C)(=O)=O + methyl radical ([CH3]), 103.5
C-S: C=[C]C + C[S](=O)=O, 78.8
C-S: C=C(C)[S](=O)=O + methyl radical ([CH3]), 71.4
C-H: [CH]=C(C)S(C)(=O)=O + hydrogen atom ([H]), 111.2
C-H: [CH2]C(=C)S(C)(=O)=O + hydrogen atom ([H]), 89.3
C-H: [CH2]S(=O)(=O)C(=C)C + hydrogen atom ([H]), 104.2

### C=C(C)[N+](=O)[O-]

C-C: C=[C][N+](=O)[O-] + methyl radical ([CH3]), 109.4
C-H: [CH]=C(C)[N+](=O)[O-] + hydrogen atom ([H]), 113.6
C-H: [CH2]C(=C)[N+](=O)[O-] + hydrogen atom ([H]), 89.8
C-N: C=[C]C + O=[N+][O-], 70.0